Calculated vibrations (isolated molecules, harmonic):

C[C@@H]([C@@H]1C[C@@H]2NCC[C@]23CCCS[C@H]13)[C@@]1(Cl)CCC[C@@H](CN)C1, C19H33ClN2S

Vibrational wavenumbers, cm⁻¹: 23, 38, 48, 82, 102, 114, 124, 134, 138, 167, 174, 187, 210, 220, 234, 254, 268, 280, 286, 289, 321, 338, 346, 370, 376, 388, 408, 412, 450, 452, 489, 493, 504, 530, 562, 580, 589, 615, 639, 686, 699, 731, 772, 796, 810, 830, 846, 848, 862, 876, 882, 892, 898, 913, 924, 945, 952, 955, 963, 971, 989, 1005, 1007, 1027, 1040, 1058, 1073, 1077, 1083, 1093, 1102, 1106, 1110, 1117, 1129, 1144, 1152, 1157, 1165, 1176, 1189, 1198, 1204, 1224, 1228, 1244, 1248, 1256, 1267, 1283, 1286, 1293, 1296, 1303, 1317, 1319, 1323, 1337, 1340, 1349, 1354, 1357, 1374, 1376, 1384, 1385, 1391, 1392, 1396, 1400, 1408, 1411, 1420, 1430, 1437, 1470, 1472, 1480, 1486, 1491, 1494, 1497, 1502, 1503, 1508, 1515, 1530, 1531, 1663, 2887, 3001, 3002, 3008, 3016, 3020, 3028, 3031, 3031, 3033, 3033, 3041, 3046, 3055, 3058, 3065, 3073, 3073, 3075, 3079, 3081, 3087, 3092, 3101, 3104, 3106, 3114, 3120, 3128, 3138, 3500, 3545, 3589
Zero-point energy: 1328 kJ/mol
Entropy at 298.15 K (vibrations below 60 cm^-1 counted as 60): 641.1 J/(mol K)
Rotational constants (GHz): 0.376, 0.138, 0.134

C[C@@H]([C@@H]1C[C@H]2NCC[C@@]23CCCS[C@H]13)[C@@]1(Cl)CCC[C@@H](CN)C1, C19H33ClN2S

Vibrational wavenumbers, cm⁻¹: 35, 47, 64, 93, 112, 119, 126, 133, 151, 162, 184, 202, 207, 231, 242, 256, 263, 289, 304, 322, 337, 344, 356, 387, 391, 402, 418, 423, 454, 469, 488, 504, 510, 520, 569, 579, 592, 625, 630, 665, 712, 720, 802, 810, 823, 849, 856, 857, 868, 871, 883, 897, 898, 913, 926, 931, 946, 958, 963, 974, 981, 998, 1003, 1023, 1056, 1057, 1067, 1071, 1075, 1083, 1096, 1109, 1111, 1116, 1132, 1139, 1146, 1165, 1172, 1192, 1200, 1201, 1209, 1221, 1227, 1239, 1243, 1251, 1258, 1271, 1277, 1296, 1298, 1302, 1311, 1320, 1321, 1331, 1344, 1346, 1350, 1356, 1361, 1378, 1380, 1384, 1389, 1394, 1398, 1412, 1413, 1425, 1428, 1432, 1470, 1471, 1481, 1486, 1492, 1495, 1501, 1504, 1509, 1510, 1512, 1521, 1528, 1536, 1672, 2930, 2956, 2989, 3000, 3002, 3009, 3010, 3031, 3036, 3036, 3039, 3041, 3046, 3057, 3059, 3063, 3069, 3071, 3081, 3085, 3087, 3088, 3094, 3104, 3109, 3120, 3127, 3134, 3136, 3140, 3486, 3521, 3579
Zero-point energy: 1331 kJ/mol
Entropy at 298.15 K (vibrations below 60 cm^-1 counted as 60): 632.2 J/(mol K)
Rotational constants (GHz): 0.354, 0.165, 0.130

C[C@@H]([C@@H]1C[C@H]2NCC[C@]23CCCS[C@@H]13)[C@]1(Cl)CCC[C@H](CN)C1, C19H33ClN2S

Vibrational wavenumbers, cm⁻¹: 26, 40, 49, 83, 88, 107, 113, 134, 139, 162, 165, 185, 194, 217, 234, 241, 265, 276, 283, 295, 312, 321, 339, 366, 382, 395, 411, 420, 438, 446, 480, 496, 501, 527, 561, 574, 602, 611, 663, 673, 687, 734, 798, 806, 820, 832, 845, 850, 870, 875, 890, 899, 903, 919, 922, 927, 946, 960, 965, 974, 1000, 1002, 1016, 1036, 1043, 1062, 1071, 1078, 1088, 1092, 1099, 1109, 1115, 1118, 1126, 1136, 1145, 1152, 1162, 1169, 1200, 1201, 1213, 1220, 1224, 1234, 1246, 1253, 1270, 1282, 1289, 1299, 1302, 1314, 1319, 1319, 1323, 1332, 1342, 1346, 1348, 1356, 1373, 1375, 1380, 1384, 1384, 1392, 1396, 1396, 1405, 1410, 1411, 1423, 1442, 1469, 1472, 1479, 1484, 1484, 1490, 1492, 1497, 1498, 1503, 1506, 1516, 1529, 1664, 2957, 2989, 2997, 2998, 2999, 3001, 3007, 3014, 3018, 3028, 3031, 3036, 3041, 3050, 3056, 3058, 3064, 3065, 3072, 3073, 3085, 3087, 3088, 3098, 3100, 3106, 3123, 3126, 3129, 3136, 3502, 3551, 3589
Zero-point energy: 1327 kJ/mol
Entropy at 298.15 K (vibrations below 60 cm^-1 counted as 60): 646.3 J/(mol K)
Rotational constants (GHz): 0.432, 0.123, 0.111